Computed bond lengths and angles (isolated molecules, atoms numbered as in the SMILES, hydrogens last):

C/C=C(\C)SC:

bond: length (Å)
- C1-C2: 1.496
- C2=C3: 1.340
- C3-C4: 1.499
- C3-S5: 1.771
- S5-C6: 1.805

angle: value (degrees)
- C1-C2-C3: 127.2
- C2-C3-C4: 126.0
- C2-C3-S5: 117.1
- C4-C3-S5: 116.7
- C3-S5-C6: 101.7

C/C=C(/C)[N+](=O)[O-]:

bond: length (Å)
- C1-C2: 1.494
- C2=C3: 1.335
- C3-C4: 1.492
- C3-N5: 1.467
- N5=O6: 1.225
- N5-O7: 1.224

angle: value (degrees)
- C1-C2-C3: 129.5
- C2-C3-C4: 126.1
- C2-C3-N5: 120.0
- C4-C3-N5: 113.9
- C3-N5-O6: 116.6
- C3-N5-O7: 118.7
- O6-N5-O7: 124.6

C/C=C(\C)[N+](=O)[O-]:

bond: length (Å)
- C1-C2: 1.490
- C2=C3: 1.333
- C3-C4: 1.489
- C3-N5: 1.479
- N5=O6: 1.222
- N5-O7: 1.225

angle: value (degrees)
- C1-C2-C3: 126.2
- C2-C3-C4: 129.5
- C2-C3-N5: 116.5
- C4-C3-N5: 114.0
- C3-N5-O6: 119.5
- C3-N5-O7: 116.2
- O6-N5-O7: 124.3